Calculated positions (Å) and forces (kJ/mol/Å, ±0.9), a distorted molecule. Atoms in the order of the SMILES, hydrogens last

## C=CCC(=O)O[C@@H](C)CCC(=O)O

Energy above the relaxed shape: 212.4 kJ/mol

Positions:
C1 -2.149 3.730 0.314
C2 -2.318 2.582 -0.161
C3 -1.183 1.625 -0.680
C4 -1.249 0.298 -0.012
O5 -2.148 -0.114 0.744
O6 -0.181 -0.385 -0.370
C7 0.002 -1.788 0.242
C8 -0.758 -2.688 -0.517
C9 1.463 -1.948 0.209
C10 2.280 -0.921 0.996
C11 2.364 0.472 0.262
O12 1.985 1.463 0.671
O13 2.819 0.265 -0.926
H14 -1.169 4.167 0.414
H15 -2.904 4.323 0.595
H16 -3.298 2.102 -0.147
H17 -1.287 1.480 -1.734
H18 -0.285 2.069 -0.416
H19 -0.439 -1.696 1.160
H20 -0.377 -2.838 -1.646
H21 -0.647 -3.754 -0.133
H22 -1.857 -2.594 -0.503
H23 1.881 -2.136 -0.719
H24 1.647 -2.922 0.753
H25 1.790 -0.659 2.007
H26 3.164 -1.310 1.174
H27 2.882 1.159 -1.336

Forces:
C1 333.3 282.9 74.7
C2 -20.5 -619.0 -220.7
C3 -318.5 122.3 124.9
C4 -188.9 -87.3 143.9
O5 184.7 71.3 -145.6
O6 45.8 -152.0 35.6
C7 92.3 393.9 -157.2
C8 -136.1 -506.5 -415.6
C9 70.8 -164.9 338.8
C10 -519.4 341.5 35.2
C11 51.6 -707.1 65.8
O12 -176.0 580.8 239.8
O13 145.1 98.3 -297.5
H14 28.7 7.7 -10.9
H15 -269.5 187.2 113.9
H16 10.0 26.6 -24.1
H17 15.0 -2.3 -67.7
H18 190.3 70.0 7.6
H19 -48.9 26.4 262.7
H20 -88.1 71.8 227.4
H21 19.3 113.0 -8.7
H22 59.0 63.7 -7.9
H23 41.9 8.1 -204.6
H24 -17.0 70.2 -39.4
H25 62.9 -61.8 -145.1
H26 438.4 -153.4 72.8
H27 -6.4 -81.4 2.0